Effects of one substituent, computed (isolated molecules, 298.15 K, from a machine-learned potential, ±2 kJ/mol)

Bond dissociation enthalpy:

substituent: molecule; product; bond dissociation enthalpy (kJ/mol)
- bromo: Cc1cccc2ccc(Br)cc12; Cc1c[c]cc2ccc(Br)cc12 + [H]; 472
- chloro: Cc1cccc2ccc(Cl)cc12; Cc1c[c]cc2ccc(Cl)cc12 + [H]; 472
- amino: Cc1cccc2ccc(N)cc12; Cc1c[c]cc2ccc(N)cc12 + [H]; 472
- mercapto: Cc1cccc2ccc(S)cc12; Cc1c[c]cc2ccc(S)cc12 + [H]; 472
- acetoxy: CC(=O)Oc1ccc2cccc(C)c2c1; CC(=O)Oc1ccc2c[c]cc(C)c2c1 + [H]; 472

Deprotonation enthalpy:

substituent: molecule; product; deprotonation enthalpy (kJ/mol)
- methoxycarbonyl: COC(=O)CNC(=O)C(N)N; COC(=O)C[N-]C(=O)C(N)N; 1474
- ethyl: CCCNC(=O)C(N)N; CCC[N-]C(=O)C(N)N; 1488
- benzyl: NC(N)C(=O)NCCc1ccccc1; NC(N)C(=O)[N-]CCc1ccccc1; 1479
- formyl: NC(N)C(=O)NCC=O; NC(N)C(=O)[N-]CC=O; 1453
- vinyl: C=CCNC(=O)C(N)N; C=CC[N-]C(=O)C(N)N; 1482